Conformers, calculated (gas phase, atoms numbered as in the SMILES, hydrogens last, ±0.1 kcal/mol):

C=C/C=C(/C=O)C(=O)c1ccc([N+](=O)[O-])cc1

| conformer | shape | energy above the lowest (kcal/mol) |
| --- | --- | --- |
| 1 | C1-C2-C3-C4 -178°; C3-C4-C5-O6 178°; C3-C4-C7-O8 -51°; C4-C7-C9-C10 163°; C11-C12-N13-O14 -2° | 0.00 |
| 2 | C1-C2-C3-C4 179°; C3-C4-C5-O6 -10°; C3-C4-C7-O8 -132°; C4-C7-C9-C10 -161°; C11-C12-N13-O14 -178° | 0.74 |
| 3 | C1-C2-C3-C4 -179°; C3-C4-C5-O6 -5°; C3-C4-C7-O8 -41°; C4-C7-C9-C10 -25°; C11-C12-N13-O14 0° | 1.54 |

C=C/C=C(/C=O)C(C)(C)C

| conformer | shape | energy above the lowest (kcal/mol) |
| --- | --- | --- |
| 1 | C1-C2-C3-C4 -180°; C3-C4-C5-O6 180°; C3-C4-C7-C8 -120° | 0.00 |
| 2 | C1-C2-C3-C4 -180°; C3-C4-C5-O6 179°; C3-C4-C7-C8 180° | 1.98 |
| 3 | C1-C2-C3-C4 -179°; C3-C4-C5-O6 1°; C3-C4-C7-C8 120° | 2.82 |
| 4 | C1-C2-C3-C4 -180°; C3-C4-C5-O6 2°; C3-C4-C7-C8 -180° | 3.01 |
| 5 | C1-C2-C3-C4 67°; C3-C4-C5-O6 172°; C3-C4-C7-C8 6° | 4.99 |

C=C/C=C(/C=O)C(C)=O

| conformer | shape | energy above the lowest (kcal/mol) |
| --- | --- | --- |
| 1 | C1-C2-C3-C4 180°; C3-C4-C5-O6 -179°; C3-C4-C7-C8 -147° | 0.00 |
| 2 | C1-C2-C3-C4 -180°; C3-C4-C5-O6 1°; C3-C4-C7-C8 159° | 2.20 |
| 3 | C1-C2-C3-C4 -180°; C3-C4-C5-O6 4°; C3-C4-C7-C8 -29° | 2.42 |
| 4 | C1-C2-C3-C4 -36°; C3-C4-C5-O6 10°; C3-C4-C7-C8 -57° | 5.39 |
| 5 | C1-C2-C3-C4 -23°; C3-C4-C5-O6 -177°; C3-C4-C7-C8 114° | 5.39 |

C=C/C=C(/C=O)C(C)C

| conformer | shape | energy above the lowest (kcal/mol) |
| --- | --- | --- |
| 1 | C1-C2-C3-C4 180°; C3-C4-C5-O6 180°; C3-C4-C7-C8 -118° | 0.00 |
| 2 | C1-C2-C3-C4 -180°; C3-C4-C5-O6 -180°; C3-C4-C7-C8 -64° | 0.84 |
| 3 | C1-C2-C3-C4 180°; C3-C4-C5-O6 0°; C3-C4-C7-C8 -118° | 3.04 |
| 4 | C1-C2-C3-C4 -42°; C3-C4-C5-O6 -174°; C3-C4-C7-C8 -124° | 3.42 |
| 5 | C1-C2-C3-C4 -180°; C3-C4-C5-O6 0°; C3-C4-C7-C8 -64° | 4.10 |

C=C/C=C(/C=O)C(F)F

| conformer | shape | energy above the lowest (kcal/mol) |
| --- | --- | --- |
| 1 | C1-C2-C3-C4 180°; C3-C4-C5-O6 180°; C3-C4-C7-F8 -60° | 0.00 |
| 2 | C1-C2-C3-C4 -180°; C3-C4-C5-O6 1°; C3-C4-C7-F8 -123° | 2.31 |
| 3 | C1-C2-C3-C4 179°; C3-C4-C5-O6 -180°; C3-C4-C7-F8 -121° | 3.49 |
| 4 | C1-C2-C3-C4 -179°; C3-C4-C5-O6 -2°; C3-C4-C7-F8 15° | 4.04 |
| 5 | C1-C2-C3-C4 32°; C3-C4-C5-O6 180°; C3-C4-C7-F8 43° | 4.51 |

C=C/C=C(/C=O)C(N)=O

| conformer | shape | energy above the lowest (kcal/mol) |
| --- | --- | --- |
| 1 | C1-C2-C3-C4 -180°; C3-C4-C5-O6 -180°; C3-C4-C7-N8 -179°; C4-C7-N8-H15 -1°; hydrogen bond N8-H···O6 1.91 Å | 0.00 |
| 2 | C1-C2-C3-C4 177°; C3-C4-C5-O6 8°; C3-C4-C7-N8 -43°; C4-C7-N8-H15 -171° | 5.64 |
| 3 | C1-C2-C3-C4 27°; C3-C4-C5-O6 -170°; C3-C4-C7-N8 152°; C4-C7-N8-H15 173°; hydrogen bond N8-H···O6 1.93 Å | 6.34 |
| 4 | C1-C2-C3-C4 -178°; C3-C4-C5-O6 -4°; C3-C4-C7-N8 149°; C4-C7-N8-H15 -173° | 6.42 |